**Geometry and vibrations, calculated (isolated molecules, Å, at the energy minimum)**

N#C[C@@H]1CCC[C@@H](C(=O)O)C1, C8H11NO2:

22
C8H11NO2
C 0.822 0.093 0.496
H -2.695 0.052 -1.273
H 0.094 -1.926 0.341
N -1.335 3.086 -0.211
C -0.182 -1.007 0.867
O 3.094 -0.622 0.090
C 2.216 -0.339 0.864
C 0.743 0.429 -0.987
H 1.030 -0.448 -1.569
O 2.381 -0.402 2.202
H 3.287 -0.702 2.350
H -2.295 -1.403 0.712
C -1.686 -0.261 -1.007
H -1.902 0.269 1.064
C -0.680 0.833 -1.389
C -1.048 2.102 -0.748
H 0.591 0.980 1.092
H -1.449 -1.146 -1.602
H -0.123 -1.212 1.935
H 1.448 1.222 -1.235
C -1.598 -0.600 0.475
H -0.714 1.001 -2.466

Vibrational wavenumbers, cm⁻¹: 35, 78, 112, 163, 193, 252, 291, 320, 375, 397, 469, 497, 576, 598, 630, 685, 739, 790, 818, 871, 894, 928, 942, 975, 1036, 1059, 1079, 1118, 1136, 1167, 1177, 1215, 1258, 1288, 1302, 1326, 1337, 1353, 1376, 1384, 1387, 1401, 1434, 1487, 1492, 1498, 1510, 1812, 2287, 3022, 3038, 3043, 3046, 3060, 3074, 3093, 3100, 3104, 3113, 3772
Zero-point energy: 485 kJ/mol
Entropy at 298.15 K (vibrations below 60 cm^-1 counted as 60): 415.4 J/(mol K)
Rotational constants (GHz): 1.837, 0.739, 0.678

C[S@@](=O)/C(Cc1ccc(C#N)cc1)=N/O, C10H10N2O2S:

25
C10H10N2O2S
S 0.207 -1.871 -2.354
N -1.955 -2.135 -0.940
C -0.710 0.407 1.380
H 0.177 0.480 -1.899
H 2.717 2.037 0.647
C -0.707 -1.942 -0.789
C 0.730 2.335 1.404
H 1.032 -2.312 0.332
H -1.300 2.343 2.104
H 0.338 0.092 -3.638
C -0.509 1.748 1.671
O -2.637 -2.163 0.283
C 0.316 -0.359 0.825
C 1.549 0.235 0.560
C -0.179 -0.148 -2.712
O 1.640 -1.928 -1.981
H -1.668 -0.052 1.580
N 1.111 4.842 1.943
C 0.943 3.722 1.703
C 0.077 -1.811 0.481
H 2.334 -0.355 0.105
H -1.256 -0.063 -2.841
H -3.534 -2.370 0.010
H -0.477 -2.308 1.275
C 1.761 1.576 0.849

Vibrational wavenumbers, cm⁻¹: 24, 46, 54, 73, 111, 137, 166, 200, 222, 226, 288, 299, 336, 369, 393, 403, 408, 431, 460, 491, 548, 554, 603, 655, 689, 709, 743, 774, 837, 861, 872, 918, 950, 966, 978, 983, 997, 1043, 1097, 1113, 1135, 1200, 1218, 1228, 1236, 1315, 1328, 1332, 1355, 1391, 1446, 1455, 1469, 1470, 1546, 1612, 1658, 1693, 2280, 3047, 3074, 3134, 3158, 3162, 3191, 3195, 3209, 3211, 3831
Zero-point energy: 488 kJ/mol
Entropy at 298.15 K (vibrations below 60 cm^-1 counted as 60): 510.0 J/(mol K)
Rotational constants (GHz): 0.958, 0.318, 0.274

C[S@@](=O)/C(Cc1ccc(C#N)cc1)=N\O, C10H10N2O2S:

25
C10H10N2O2S
N 1.429 -2.277 1.321
H 0.553 0.081 2.960
H -1.140 0.609 3.209
C -0.106 -1.876 -0.481
H 2.055 -0.363 -1.051
C -1.273 0.244 -1.218
H 2.125 1.977 -1.861
H 0.620 -2.485 -1.017
N 0.061 4.638 -2.721
C 1.180 1.487 -1.678
H -2.218 -0.234 -1.007
O 1.594 -2.191 2.711
C 1.134 0.177 -1.229
C 0.259 -1.914 0.972
H -2.157 2.104 -1.836
C -0.013 2.181 -1.897
C -1.240 1.558 -1.668
C -0.433 0.168 2.510
C 0.027 3.540 -2.355
S -1.049 -1.491 2.161
H 2.469 -2.566 2.842
O -2.284 -1.345 1.356
C -0.088 -0.456 -0.999
H -0.406 0.737 1.584
H -1.099 -2.303 -0.608

Vibrational wavenumbers, cm⁻¹: 29, 42, 56, 95, 115, 141, 184, 203, 218, 227, 256, 299, 327, 346, 389, 406, 408, 429, 475, 534, 548, 555, 562, 654, 675, 684, 712, 764, 835, 857, 868, 906, 959, 974, 979, 993, 996, 1042, 1108, 1120, 1139, 1200, 1217, 1226, 1234, 1314, 1326, 1329, 1356, 1390, 1445, 1460, 1466, 1471, 1546, 1613, 1658, 1679, 2280, 3051, 3072, 3132, 3160, 3167, 3181, 3201, 3209, 3214, 3838
Zero-point energy: 488 kJ/mol
Entropy at 298.15 K (vibrations below 60 cm^-1 counted as 60): 507.8 J/(mol K)
Rotational constants (GHz): 1.087, 0.297, 0.277

CC(=O)[C@@H]1C[C@@H](F)C(=O)O1, C6H7FO3:

17
C6H7FO3
H 0.436 -0.657 1.382
C 0.642 -2.195 -1.220
O 1.064 0.402 -0.267
H -0.833 2.904 0.510
H -1.732 0.746 -0.230
O -1.530 -1.941 -0.250
C 0.023 -0.309 0.431
C -0.310 1.992 0.778
C 0.906 1.744 -0.116
F 0.168 2.125 2.074
H 0.954 -1.513 -2.009
O 1.632 2.546 -0.615
C -1.090 0.710 0.650
H 0.235 -3.107 -1.644
H -1.701 0.499 1.521
C -0.397 -1.534 -0.366
H 1.530 -2.412 -0.626

Vibrational wavenumbers, cm⁻¹: 26, 83, 104, 134, 177, 258, 284, 384, 398, 455, 522, 606, 658, 707, 743, 827, 893, 922, 946, 993, 1027, 1054, 1101, 1113, 1196, 1222, 1251, 1296, 1334, 1344, 1373, 1384, 1410, 1469, 1477, 1480, 1780, 1867, 3045, 3053, 3083, 3124, 3146, 3162, 3173
Zero-point energy: 335 kJ/mol
Entropy at 298.15 K (vibrations below 60 cm^-1 counted as 60): 403.9 J/(mol K)
Rotational constants (GHz): 2.458, 0.946, 0.752

N[C@@]12CCN[C@@H]1C[C@@H](F)[C@H](NC(=O)c1cccnn1)CS2, C13H18FN5OS:

39
C13H18FN5OS
H 0.487 1.793 -2.100
N -2.848 -1.363 -1.577
C -1.854 0.796 -2.032
N -3.837 -2.253 -1.620
N -0.747 0.281 -1.467
H 3.511 -2.115 2.170
H 2.251 1.517 2.000
H 1.750 -2.297 2.153
N 1.333 0.159 3.285
C 0.354 1.870 0.001
C 0.286 1.092 1.306
C -3.014 -0.160 -2.119
H -0.799 -0.663 -1.111
H 4.370 -0.597 0.520
H 1.736 -0.244 -2.404
C -5.211 -0.667 -2.797
C 0.457 1.061 -1.291
H 4.135 0.639 1.576
H 0.445 -0.333 3.277
C 2.567 -1.580 2.263
H 2.590 0.756 -1.217
H -0.545 2.481 -0.092
C 2.451 -0.465 1.204
C -4.978 -1.913 -2.213
H 2.115 -1.441 4.415
H -6.159 -0.448 -3.265
H -5.734 -2.685 -2.214
H 3.299 -0.274 3.832
S 1.705 -1.229 -0.268
C -4.188 0.251 -2.747
C 1.687 0.177 -1.401
C 2.386 -0.814 3.569
N 3.722 0.125 0.807
H -0.372 0.231 1.163
F 1.434 2.749 0.038
H -4.248 1.247 -3.160
O -1.954 1.936 -2.459
H -0.184 1.735 2.052
C 1.601 0.642 1.923

Vibrational wavenumbers, cm⁻¹: 26, 28, 38, 55, 70, 108, 138, 161, 164, 210, 217, 237, 262, 280, 294, 311, 330, 344, 376, 377, 410, 436, 443, 462, 472, 518, 538, 597, 620, 638, 654, 661, 697, 724, 739, 762, 775, 809, 825, 846, 853, 857, 888, 898, 912, 958, 973, 978, 1001, 1008, 1024, 1029, 1036, 1065, 1085, 1092, 1094, 1108, 1127, 1142, 1164, 1172, 1177, 1189, 1208, 1218, 1232, 1234, 1267, 1283, 1299, 1312, 1322, 1334, 1350, 1354, 1363, 1394, 1408, 1419, 1421, 1424, 1462, 1469, 1476, 1484, 1490, 1511, 1559, 1602, 1628, 1640, 1738, 3034, 3039, 3040, 3048, 3063, 3068, 3074, 3090, 3105, 3120, 3130, 3196, 3212, 3226, 3481, 3488, 3559, 3585
Zero-point energy: 837 kJ/mol
Entropy at 298.15 K (vibrations below 60 cm^-1 counted as 60): 581.7 J/(mol K)
Rotational constants (GHz): 0.558, 0.156, 0.142

C#C/C(=N/O)Sc1nc(OCC#CBr)no1, C8H4BrN3O3S:

20
C8H4BrN3O3S
S -2.593 1.189 0.055
C 1.514 -3.192 1.011
O -0.119 0.502 0.776
H 0.168 1.575 -2.551
H 1.801 -2.614 1.889
C 3.182 -2.717 -1.011
O 0.152 -2.901 0.665
N -1.397 -1.223 0.221
C -1.669 2.620 -0.459
C -2.424 4.862 0.686
C 2.428 -2.923 -0.095
Br 4.300 -2.392 -2.369
N 0.675 -0.651 0.958
N -0.763 2.645 -1.371
H -2.739 5.761 1.155
C -1.296 0.063 0.332
C -2.046 3.852 0.147
C -0.149 -1.610 0.629
H 1.513 -4.250 1.254
O -0.536 1.403 -1.921

Vibrational wavenumbers, cm⁻¹: 13, 22, 30, 53, 96, 111, 140, 151, 191, 198, 208, 250, 274, 312, 334, 363, 376, 409, 445, 465, 489, 554, 560, 588, 646, 649, 661, 679, 688, 718, 762, 934, 997, 1007, 1030, 1036, 1070, 1103, 1139, 1240, 1308, 1381, 1394, 1426, 1487, 1561, 1606, 1609, 2172, 2282, 3075, 3144, 3461, 3822
Zero-point energy: 303 kJ/mol
Entropy at 298.15 K (vibrations below 60 cm^-1 counted as 60): 543.7 J/(mol K)
Rotational constants (GHz): 0.662, 0.145, 0.125